Computed electron affinities of radicals (isolated molecules, 298.15 K, ±2 kJ/mol)

radical: anion, electron affinity (kJ/mol)
[CH2]C(=O)c1cnc(OC)nc1: [CH2-]C(=O)c1cnc(OC)nc1, 230.6
COc1ncc(C[O])cn1: COc1ncc(C[O-])cn1, 241.5
COc1ncc([N]C(C)=O)cn1: COc1ncc([N-]C(C)=O)cn1, 288.8
[CH2]C(=O)Nc1cnc(OC)nc1: [CH2-]C(=O)Nc1cnc(OC)nc1, 206.3
COc1ncc([O])cn1: COc1ncc([O-])cn1, 247.2
[CH2]C(=O)Oc1cnc(OC)nc1: [CH2-]C(=O)Oc1cnc(OC)nc1, 236.4
[CH2]S(=O)(=O)c1cnc(OC)nc1: [CH2-]S(=O)(=O)c1cnc(OC)nc1, 257.5
COc1ncc([S])cn1: COc1ncc([S-])cn1, 256.0
[CH2]S(=O)(=O)c1cnc(C#N)nc1: [CH2-]S(=O)(=O)c1cnc(C#N)nc1, 313.5
[CH2]S(=O)(=O)c1cnc(C=O)nc1: [CH2-]S(=O)(=O)c1cnc(C=O)nc1, 298.5